Computed conformers (gas phase, atoms numbered as in the SMILES, hydrogens last, ±0.1 kcal/mol)

CN(C)[C@H](OC(F)(F)F)c1ccccc1

conformer	shape	energy above the lowest (kcal/mol)
1	C1-N2-C4-O5 -68°; N2-C4-O5-C6 127°; C4-O5-C6-F7 177°; N2-C4-C10-C11 -54°	0.00
2	C1-N2-C4-O5 -63°; N2-C4-O5-C6 139°; C4-O5-C6-F7 55°; N2-C4-C10-C11 -124°	3.14
3	C1-N2-C4-O5 -164°; N2-C4-O5-C6 98°; C4-O5-C6-F7 -56°; N2-C4-C10-C11 -89°	3.72

CN(C)[C@H](S)c1ccccc1

conformer	shape	energy above the lowest (kcal/mol)
1	C1-N2-C4-S5 61°; N2-C4-S5-H19 -80°; N2-C4-C6-C7 -27°	0.00
2	C1-N2-C4-S5 69°; N2-C4-S5-H19 48°; N2-C4-C6-C7 -97°	1.64
3	C1-N2-C4-S5 -59°; N2-C4-S5-H19 78°; N2-C4-C6-C7 -131°	2.08
4	C1-N2-C4-S5 73°; N2-C4-S5-H19 -162°; N2-C4-C6-C7 -98°	2.56

CN(C)[C@H](c1ccccc1)[S@](C)=O

conformer	shape	energy above the lowest (kcal/mol)
1	C1-N2-C4-C5 -59°; N2-C4-C5-C6 -52°; N2-C4-S11-C12 178°	0.00
2	C1-N2-C4-C5 179°; N2-C4-C5-C6 -34°; N2-C4-S11-C12 47°	0.29
3	C1-N2-C4-C5 -72°; N2-C4-C5-C6 -74°; N2-C4-S11-C12 -173°	0.29
4	C1-N2-C4-C5 -78°; N2-C4-C5-C6 -81°; N2-C4-S11-C12 -70°	0.62
5	C1-N2-C4-C5 60°; N2-C4-C5-C6 -85°; N2-C4-S11-C12 -176°	0.86

CN(C)[C@H](c1ccccc1)[S@@](C)=O

conformer	shape	energy above the lowest (kcal/mol)
1	C1-N2-C4-C5 175°; N2-C4-C5-C6 155°; N2-C4-S11-C12 68°	0.00
2	C1-N2-C4-C5 -76°; N2-C4-C5-C6 -81°; N2-C4-S11-C12 -55°	0.73
3	C1-N2-C4-C5 -74°; N2-C4-C5-C6 104°; N2-C4-S11-C12 -171°	1.84
4	C1-N2-C4-C5 77°; N2-C4-C5-C6 177°; N2-C4-S11-C12 96°	2.26

CN(C)[C@H](c1ccccc1)[Si](C)(C)C

conformer	shape	energy above the lowest (kcal/mol)
1	C1-N2-C4-C5 175°; N2-C4-C5-C6 -45°; N2-C4-Si11-C12 43°	0.00
2	C1-N2-C4-C5 -68°; N2-C4-C5-C6 -80°; N2-C4-Si11-C12 59°	2.29
3	C1-N2-C4-C5 -137°; N2-C4-C5-C6 152°; N2-C4-Si11-C12 -53°	4.90
4	C1-N2-C4-C5 -149°; N2-C4-C5-C6 45°; N2-C4-Si11-C12 -163°	6.66

CN(C)[C@H](c1ccccc1)c1ccc(C#N)cc1

conformer	shape	energy above the lowest (kcal/mol)
1	C1-N2-C4-C5 -58°; N2-C4-C5-C6 136°; N2-C4-C11-C12 42°	0.00
2	C1-N2-C4-C5 58°; N2-C4-C5-C6 95°; N2-C4-C11-C12 -21°	0.94
3	C1-N2-C4-C5 -162°; N2-C4-C5-C6 21°; N2-C4-C11-C12 81°	1.47